## Computed conformers of CCO[C@@](CO)(CNc1nncc(S(N)(=O)=O)c1Br)OC(F)(F)F (gas phase, atoms numbered as in the SMILES, hydrogens last, ±0.4 kJ/mol)

conformer: shape | energy above the lowest (kJ/mol)
- 1: C1-C2-O3-C4 -177°; C2-O3-C4-C5 -45°; O3-C4-C5-O6 75°; C4-C5-O6-H32 81°; O3-C4-C7-N8 161°; hydrogen bond O6-H···N10 1.93 Å | 0.00
- 2: C1-C2-O3-C4 -166°; C2-O3-C4-C5 -176°; O3-C4-C5-O6 71°; C4-C5-O6-H32 -64°; O3-C4-C7-N8 -167° | 9.23
- 3: C1-C2-O3-C4 -164°; C2-O3-C4-C5 -175°; O3-C4-C5-O6 65°; C4-C5-O6-H32 -62°; O3-C4-C7-N8 -178° | 10.67
- 4: C1-C2-O3-C4 161°; C2-O3-C4-C5 55°; O3-C4-C5-O6 174°; C4-C5-O6-H32 -72°; O3-C4-C7-N8 153°; hydrogen bond O6-H···N10 1.91 Å | 11.74
- 5: C1-C2-O3-C4 168°; C2-O3-C4-C5 48°; O3-C4-C5-O6 50°; C4-C5-O6-H32 79°; O3-C4-C7-N8 52° | 15.46